# Conformers of N#C[C@](N)(Cl)C[C@@H]1CO1, computed (isolated molecules, atoms numbered as in the SMILES, hydrogens last, ±0.1 kcal/mol)

conformer,shape,ΔE (kcal/mol)
1,C2-C3-N4-H10 -63°; C2-C3-C6-C7 171°; C3-C6-C7-C8 136°; hydrogen bond N4-H···O9 2.15 Å,0.00
2,C2-C3-N4-H10 180°; C2-C3-C6-C7 56°; C3-C6-C7-C8 -90°,1.44
3,C2-C3-N4-H10 -57°; C2-C3-C6-C7 -59°; C3-C6-C7-C8 -96°,2.32
4,C2-C3-N4-H10 -58°; C2-C3-C6-C7 59°; C3-C6-C7-C8 161°,2.73
5,C2-C3-N4-H10 -53°; C2-C3-C6-C7 -178°; C3-C6-C7-C8 -96°,2.89